## Bond dissociation enthalpies, calculated (isolated molecules, 298.15 K, from a machine-learned potential, ±0.5 kcal/mol)

### CC=CC(=O)CC(=O)OC

bond,radicals formed,bond dissociation enthalpy (kcal/mol)
C-C,[CH3] (methyl radical) + [CH]=CC(=O)CC(=O)OC,102.6
C-C,[CH]=CC + COC(=O)C[C]=O,98.1
C-C,CC=C[C]=O + [CH2]C(=O)OC,77.8
C-C,[CH2]C(=O)C=CC + CO[C]=O,86.2
C-O,CC=CC(=O)C[C]=O + C[O] (methoxy radical),100.5
C-O,CC=CC(=O)CC([O])=O + [CH3] (methyl radical),88.6
C-H,[CH2]C=CC(=O)CC(=O)OC + [H] (hydrogen atom),85.4
C-H,C[C]=CC(=O)CC(=O)OC + [H] (hydrogen atom),107.7
C-H,CC=[C]C(=O)CC(=O)OC + [H] (hydrogen atom),112.2
C-H,CC=CC(=O)[CH]C(=O)OC + [H] (hydrogen atom),92.9
C-H,[CH2]OC(=O)CC(=O)C=CC + [H] (hydrogen atom),99.7

### [N-]=[N+]=NC[N+](=O)[O-]

bond,radicals formed,bond dissociation enthalpy (kcal/mol)
C-N,[N]=[N+]=[N-] + [CH2][N+](=O)[O-],70.0
C-H,[N-]=[N+]=N[CH][N+](=O)[O-] + [H] (hydrogen atom),87.1
C-N,[CH2]N=[N+]=[N-] + O=[N+][O-],50.4